**Calculated electron affinities of radicals (isolated molecules, 298.15 K, machine-learned potential, ±0.03 eV)**

| radical | anion | electron affinity (eV) |
| --- | --- | --- |
| CC(C)[C]1CC(Cc2ccccc2)CCC1=O | CC(C)[C-]1CC(Cc2ccccc2)CCC1=O | 1.635 |
| CC(C)C1CC(Cc2ccccc2)C[CH]C1=O | CC(C)C1CC(Cc2ccccc2)C[CH-]C1=O | 1.803 |
| [CH2]S(=O)(=O)CC(c1cncnc1)c1cc(N)cc(Cl)c1 | [CH2-]S(=O)(=O)CC(c1cncnc1)c1cc(N)cc(Cl)c1 | 2.645 |
| CS(=O)(=O)[CH]C(c1cncnc1)c1cc(N)cc(Cl)c1 | CS(=O)(=O)[CH-]C(c1cncnc1)c1cc(N)cc(Cl)c1 | 2.656 |
| CS(=O)(=O)CC(c1cncnc1)c1cc([NH])cc(Cl)c1 | CS(=O)(=O)CC(c1cncnc1)c1cc([NH-])cc(Cl)c1 | 2.676 |
| COCc1cccc(P([O])(=O)O)c1 | COCc1cccc(P(=O)([O-])O)c1 | 4.437 |